Computed conformers (gas phase, atoms numbered as in the SMILES, hydrogens last, ±0.1 kcal/mol)

**C=CC#CC[C@@H]1CO1**

conformer	shape	relative energy (kcal/mol)
1	C4-C5-C6-C7 -94°	0.00
2	C4-C5-C6-C7 -94°	0.01
3	C4-C5-C6-C7 -95°	0.03
4	C4-C5-C6-C7 151°	0.69

**C=CC#CCC=C**

conformer	shape	relative energy (kcal/mol)
1	C4-C5-C6-C7 -1°	0.00
2	C4-C5-C6-C7 -1°	0.02
3	C4-C5-C6-C7 124°	0.69
4	C4-C5-C6-C7 -123°	0.71
5	C4-C5-C6-C7 124°	0.73

**C=CC#CCCOC**

conformer	shape	relative energy (kcal/mol)
1	C4-C5-C6-O7 179°; C5-C6-O7-C8 -180°	0.00
2	C4-C5-C6-O7 68°; C5-C6-O7-C8 -176°	0.90
3	C4-C5-C6-O7 -68°; C5-C6-O7-C8 176°	0.92
4	C4-C5-C6-O7 178°; C5-C6-O7-C8 78°	1.17
5	C4-C5-C6-O7 55°; C5-C6-O7-C8 67°	1.76

**C=CCC#CC1CC1**

conformer	shape	relative energy (kcal/mol)
1	C1-C2-C3-C4 0°	0.00
2	C1-C2-C3-C4 123°	0.63
3	C1-C2-C3-C4 -123°	0.67
4	C1-C2-C3-C4 123°	0.67
5	C1-C2-C3-C4 -122°	0.74